**Dissociation curves of ethanol, CCO and formamide, NC=O, H···O, calculated (gas phase, molecules kept rigid in the shapes that they have in contact, zero with the same shapes far apart, from a machine-learned potential, ±0.1 kcal/mol)**

{"distance_angstrom": 1.50, "energy_kcal_per_mol": -4.5}
{"distance_angstrom": 1.70, "energy_kcal_per_mol": -9.6}
{"distance_angstrom": 1.90, "energy_kcal_per_mol": -10.8}
{"distance_angstrom": 2.10, "energy_kcal_per_mol": -10.1}
{"distance_angstrom": 2.30, "energy_kcal_per_mol": -8.8}
{"distance_angstrom": 2.60, "energy_kcal_per_mol": -6.7}
{"distance_angstrom": 2.90, "energy_kcal_per_mol": -4.9}
{"distance_angstrom": 3.40, "energy_kcal_per_mol": -2.9}
{"distance_angstrom": 3.90, "energy_kcal_per_mol": -1.8}
{"distance_angstrom": 4.90, "energy_kcal_per_mol": -0.8}
{"distance_angstrom": 5.90, "energy_kcal_per_mol": -0.4}
{"distance_angstrom": 7.90, "energy_kcal_per_mol": -0.2}